**Calculated acidities (gas phase, 298.15 K, from a machine-learned potential, ±0.02 eV)**

N#Cc1ncccc1C(=O)O:

| ion formed | atom | deprotonation enthalpy (eV) |
| --- | --- | --- |
| N#Cc1ncccc1C(=O)[O-] | O | 14.184 |

N#Cc1ncccc1O:

| ion formed | atom | deprotonation enthalpy (eV) |
| --- | --- | --- |
| N#Cc1ncccc1[O-] | O | 14.309 |

N#Cc1ncccc1S:

| ion formed | atom | deprotonation enthalpy (eV) |
| --- | --- | --- |
| N#Cc1ncccc1[S-] | S | 14.085 |

NC(=O)c1cccnc1CO:

| ion formed | atom | deprotonation enthalpy (eV) |
| --- | --- | --- |
| [NH-]C(=O)c1cccnc1CO | N | 14.855 |